## Conformers, computed (isolated molecules, atoms numbered as in the SMILES, hydrogens last, ±0.4 kJ/mol)

### O=C(CC(F)(F)F)O/N=C/c1ccc(Cl)cc1

conformer: shape, ΔE (kJ/mol)
1: O1-C2-C3-C4 -107°; C2-C3-C4-F5 52°; O1-C2-O8-N9 1°; C2-O8-N9-C10 174°; N9-C10-C11-C12 -180°, 0.0
2: O1-C2-C3-C4 -5°; C2-C3-C4-F5 -178°; O1-C2-O8-N9 0°; C2-O8-N9-C10 179°; N9-C10-C11-C12 1°, 0.1
3: O1-C2-C3-C4 16°; C2-C3-C4-F5 58°; O1-C2-O8-N9 5°; C2-O8-N9-C10 -171°; N9-C10-C11-C12 2°, 0.5
4: O1-C2-C3-C4 0°; C2-C3-C4-F5 -61°; O1-C2-O8-N9 -180°; C2-O8-N9-C10 -180°; N9-C10-C11-C12 0°, 0.7
5: O1-C2-C3-C4 64°; C2-C3-C4-F5 175°; O1-C2-O8-N9 -2°; C2-O8-N9-C10 174°; N9-C10-C11-C12 -4°, 1.2

### C=C[C@H](F)CP(C)C

1: C1-C2-C3-F4 3°; C2-C3-C5-P6 -177°; C3-C5-P6-C7 175°, 0.0
2: C1-C2-C3-F4 -123°; C2-C3-C5-P6 -179°; C3-C5-P6-C7 -85°, 0.1
3: C1-C2-C3-F4 -120°; C2-C3-C5-P6 -68°; C3-C5-P6-C7 92°, 0.7
4: C1-C2-C3-F4 0°; C2-C3-C5-P6 -68°; C3-C5-P6-C7 -180°, 1.9
5: C1-C2-C3-F4 -114°; C2-C3-C5-P6 -58°; C3-C5-P6-C7 -168°, 2.7